Geometry, calculated (gas phase, Å, at the energy minimum):

18
C5H10O2Si
H 1.077 -3.099 -1.375
H 1.953 -0.885 -1.271
H -2.335 0.197 -0.835
C -0.510 1.097 0.000
H 0.022 1.141 2.579
H 1.311 -0.077 2.437
Si 0.982 -1.808 -0.659
C -1.303 -0.037 -0.596
C -0.043 1.996 -1.130
H -0.368 -0.519 2.060
H 0.969 1.763 -1.505
C -0.785 -1.239 -0.877
C 0.377 0.278 2.012
H -1.141 1.694 0.665
O 0.648 0.647 0.670
H 1.335 -2.066 0.750
H -1.468 -1.955 -1.324
O -0.722 2.872 -1.601

Structure: CO[C@@H](C=O)/C=C\[SiH3]

27
C12H13NO
H -1.564 -0.072 2.021
C 2.560 0.809 1.962
C 0.342 -3.033 -1.578
C 2.509 0.683 -0.438
C 1.217 1.169 1.970
H -2.716 -2.321 -2.288
O -3.123 0.206 -1.399
N -1.605 -0.660 0.044
C -0.659 -2.428 -1.868
H 0.719 1.365 2.911
H -0.806 -1.267 0.112
C 3.209 0.563 0.757
H -1.185 2.340 1.576
H 4.254 0.288 0.750
H -1.742 -1.132 -3.122
H 3.006 0.499 -1.380
H -2.869 0.618 1.044
C 1.165 1.044 -0.425
C -1.859 -1.657 -2.175
H -1.274 2.040 -0.158
H 0.624 1.141 -1.357
H 1.223 -3.575 -1.338
C -1.813 0.359 1.051
C 0.502 1.290 0.777
C -0.966 1.609 0.795
C -2.251 -0.604 -1.140
H 3.100 0.726 2.895

Structure: C#CCC(=O)NCCc1ccccc1

24
C5H14BNO3
O 2.751 0.487 -1.269
H 2.232 -0.293 -1.538
O -2.668 -1.079 2.525
H 3.480 2.482 -0.194
H 1.251 -0.654 0.823
H 0.835 0.880 1.555
H -0.803 1.369 -0.107
O 2.732 2.197 0.336
C -0.247 0.038 -1.642
H -0.808 -0.335 2.583
H -2.309 -0.580 -0.054
H -0.997 -1.615 0.500
C 0.972 0.381 0.595
H -2.005 0.823 2.012
B 2.197 1.042 -0.160
H -1.252 -0.054 -2.066
H 0.247 0.866 -2.152
C -1.373 -0.588 0.515
H -3.479 -0.978 2.023
H 0.534 -1.420 -2.853
C -1.688 -0.224 1.955
H 0.204 -1.948 -1.358
C -0.376 0.362 -0.153
N 0.573 -1.161 -1.876

Structure: NC[C@@H](CCO)CB(O)O

19
C5H6F3NO3S
F 0.050 1.320 3.931
O -1.902 1.277 -1.640
C 0.557 1.460 2.726
H -2.294 -1.449 -2.005
O 1.209 -2.305 -0.920
F 1.884 1.268 2.793
H -0.646 -1.918 -2.558
C -1.423 -1.155 -2.588
C 0.509 0.523 0.595
C -0.340 -0.387 -0.306
H 0.702 1.533 0.239
N 1.600 -0.409 0.435
F 0.376 2.717 2.325
O -0.035 0.570 1.907
H -1.712 -0.936 -3.612
S -0.769 0.363 -1.894
H 2.551 -0.393 0.767
C 0.913 -1.287 -0.363
H -1.231 -0.793 0.168

Structure: C[S@@](=O)[C@H]1C(=O)N[C@@H]1OC(F)(F)F

31
C9H16N2O4
C -3.140 -0.073 -3.744
O -2.649 1.167 -1.482
H -3.769 -0.596 -3.028
C 2.540 -1.010 1.005
C 0.329 0.092 0.705
N 1.316 -0.646 1.466
H -3.559 0.911 -3.932
H 1.853 1.406 -0.084
C 0.818 1.473 0.258
C -0.052 -0.551 -0.641
C -1.712 0.694 -2.067
H 3.011 -1.698 3.021
H -1.651 0.819 1.032
O -0.056 1.831 -0.795
H 0.737 2.237 1.030
H -1.341 -0.787 1.700
C 3.449 -1.649 2.027
H 1.160 -0.625 2.462
H 0.393 0.634 -2.421
H 0.764 -1.160 -1.012
H -3.054 -0.637 -4.665
O -1.806 0.046 -3.238
H 4.375 -1.080 2.066
C -0.285 0.666 -1.567
H -0.946 -1.166 -0.541
H -1.357 0.559 3.542
N -0.587 0.719 2.908
C -0.922 0.212 1.576
H -0.444 1.720 2.882
O 2.892 -0.857 -0.155
H 3.692 -2.654 1.691

Structure: COC(=O)[C@@H]1C[C@@](CN)(NC(C)=O)CO1

31
C9H16N2O4
H -2.897 1.026 0.713
H -1.317 -2.919 -0.354
C 3.135 -1.100 0.631
C -1.338 -0.512 0.797
H 3.407 -1.152 1.683
H 0.869 4.350 0.341
H -0.183 4.333 1.785
H -0.721 -3.586 -2.466
N -0.375 -2.680 -2.184
H -0.651 0.073 -2.403
N 0.847 -1.340 -0.136
C -0.514 -0.939 -0.438
C 0.412 3.731 1.104
H -2.191 -1.812 -1.416
C -1.076 1.960 1.191
C -1.194 -2.136 -1.103
H -0.743 -0.503 1.704
O 1.416 0.514 1.029
H 3.812 -0.399 0.147
H 1.166 3.182 1.663
O -1.771 0.977 -0.971
H 1.185 -2.119 -0.679
O -0.422 2.805 0.398
H 3.247 -2.082 0.179
H -2.179 -1.191 0.933
C -0.578 0.309 -1.342
C 1.730 -0.558 0.529
C -1.853 0.889 0.438
O -1.097 2.022 2.394
H 0.291 0.944 -1.165
H -0.415 -2.087 -3.002

Structure: COC(=O)[C@@H]1C[C@](CN)(NC(C)=O)CO1